Calculated conformers (gas phase, atoms numbered as in the SMILES, hydrogens last, ±0.004 eV):

Cc1cccc(/C=C\CCN)c1:

conformer: shape | relative energy (eV)
- 1: C5-C6-C7-C8 -41°; C7-C8-C9-C10 116°; C8-C9-C10-N11 -64°; C9-C10-N11-H25 -178° | 0.000
- 2: C5-C6-C7-C8 47°; C7-C8-C9-C10 117°; C8-C9-C10-N11 -65°; C9-C10-N11-H25 55° | 0.032
- 3: C5-C6-C7-C8 131°; C7-C8-C9-C10 -107°; C8-C9-C10-N11 66°; C9-C10-N11-H25 60° | 0.034
- 4: C5-C6-C7-C8 41°; C7-C8-C9-C10 -108°; C8-C9-C10-N11 -178°; C9-C10-N11-H25 59° | 0.048
- 5: C5-C6-C7-C8 42°; C7-C8-C9-C10 -109°; C8-C9-C10-N11 -179°; C9-C10-N11-H25 -64° | 0.051

Cc1cccc(/C=C/CCc2ccccc2)c1:

- 1: C5-C6-C7-C8 -15°; C7-C8-C9-C10 -115°; C8-C9-C10-C11 -59°; C9-C10-C11-C12 -77° | 0.000
- 2: C5-C6-C7-C8 177°; C7-C8-C9-C10 112°; C8-C9-C10-C11 61°; C9-C10-C11-C12 -93° | 0.001
- 3: C5-C6-C7-C8 23°; C7-C8-C9-C10 -99°; C8-C9-C10-C11 67°; C9-C10-C11-C12 -92° | 0.001
- 4: C5-C6-C7-C8 -154°; C7-C8-C9-C10 -100°; C8-C9-C10-C11 67°; C9-C10-C11-C12 -92° | 0.004
- 5: C5-C6-C7-C8 -175°; C7-C8-C9-C10 118°; C8-C9-C10-C11 179°; C9-C10-C11-C12 -88° | 0.015

ClC/C=C/c1cccc(-c2ccccc2)c1:

- 1: Cl1-C2-C3-C4 118°; C3-C4-C5-C6 -170°; C8-C9-C10-C11 38° | 0.000
- 2: Cl1-C2-C3-C4 -117°; C3-C4-C5-C6 -1°; C8-C9-C10-C11 142° | 0.003
- 3: Cl1-C2-C3-C4 -116°; C3-C4-C5-C6 -164°; C8-C9-C10-C11 -37° | 0.004
- 4: Cl1-C2-C3-C4 -114°; C3-C4-C5-C6 18°; C8-C9-C10-C11 -143° | 0.006
- 5: Cl1-C2-C3-C4 118°; C3-C4-C5-C6 -160°; C8-C9-C10-C11 143° | 0.006

ClC/C=C\c1cccc(Br)c1:

- 1: Cl1-C2-C3-C4 -104°; C3-C4-C5-C6 41° | 0.000
- 2: Cl1-C2-C3-C4 -104°; C3-C4-C5-C6 -141° | 0.004
- 3: Cl1-C2-C3-C4 131°; C3-C4-C5-C6 -138° | 0.037